**Enthalpies of homolysis of Sc1nccnn1, calculated (gas phase, 298.15 K, from a machine-learned potential, ±0.019 eV)**

| bond | radicals formed | enthalpy of homolysis (eV) |
| --- | --- | --- |
| C-S | sulfanyl radical ([SH]) + [c]1nccnn1 | 3.818 |
| S-H | [S]c1nccnn1 + hydrogen atom ([H]) | 3.926 |
| C-H | Sc1n[c]cnn1 + hydrogen atom ([H]) | 4.574 |
| C-H | Sc1nc[c]nn1 + hydrogen atom ([H]) | 4.770 |